**Calculated isomers (gas phase, 298.15 K, machine-learned potential, ±0.2 kcal/mol)**

**C12H15FN2**

isomer: enthalpy above the lowest of these (kcal/mol)
C=C[C@H](N/C=C/CN)c1ccc(F)cc1: 0.9
C=C[C@H](N/C=C\CN)c1ccc(F)cc1: 0.0

**C5H10BNO4**

CC(=O)[C@]1(B(O)O)CO[C@H]1N: 0.0
CC(=O)[C@]1(B(O)O)CO[C@@H]1N: 5.0

**C11H10N2O2**

N#C[C@H]1CC[C@H]1c1ccc([N+](=O)[O-])cc1: 1.2
N#C[C@H]1CC[C@@H]1c1ccc([N+](=O)[O-])cc1: 0.0

**C18H33F3N2O**

CC[C@H]1CCC[C@]2(C(C)(C)C)NCNC[C@@H](OC(F)(F)F)[C@@H]2CC1: 0.5
CC[C@H]1CCC[C@]2(C(C)(C)C)NCNC[C@@H](OC(F)(F)F)[C@H]2CC1: 0.0
CC[C@H]1CCC[C@@]2(C(C)(C)C)NCNC[C@H](OC(F)(F)F)[C@H]2CC1: 1.9
CC[C@H]1CCC[C@]2(C(C)(C)C)NCNC[C@H](OC(F)(F)F)[C@@H]2CC1: 1.9